**Bond strengths (calculated, gas phase, 298.15 K, ±0.6 kcal/mol)**

NC(=O)c1cccc(OCc2ccccc2)c1

| bond | radicals formed | bond dissociation enthalpy (kcal/mol) |
| --- | --- | --- |
| C-N | amino radical ([NH2]) + O=[C]c1cccc(OCc2ccccc2)c1 | 98.2 |
| C-C | N[C]=O + [c]1cccc(OCc2ccccc2)c1 | 101.1 |
| C-O | NC(=O)c1c[c]ccc1 + [O]Cc1ccccc1 | 102.9 |
| C-O | NC(=O)c1cccc([O])c1 + benzyl radical ([CH2]c1ccccc1) | 55.6 |
| C-C | [CH2]Oc1cccc(C(N)=O)c1 + phenyl radical ([c]1ccccc1) | 101.0 |
| N-H | [NH]C(=O)c1cccc(OCc2ccccc2)c1 + hydrogen atom ([H]) | 110.6 |
| C-H | NC(=O)c1[c]ccc(OCc2ccccc2)c1 + hydrogen atom ([H]) | 112.0 |
| C-H | NC(=O)c1c[c]cc(OCc2ccccc2)c1 + hydrogen atom ([H]) | 112.8 |
| C-H | NC(=O)c1cc[c]c(OCc2ccccc2)c1 + hydrogen atom ([H]) | 113.5 |
| C-H | NC(=O)c1cccc(O[CH]c2ccccc2)c1 + hydrogen atom ([H]) | 85.9 |
| C-H | NC(=O)c1cccc(OCc2[c]cccc2)c1 + hydrogen atom ([H]) | 113.0 |
| C-H | NC(=O)c1cccc(OCc2c[c]ccc2)c1 + hydrogen atom ([H]) | 112.8 |
| C-H | NC(=O)c1cccc(OCc2cc[c]cc2)c1 + hydrogen atom ([H]) | 113.0 |
| C-H | NC(=O)c1[c]c(OCc2ccccc2)ccc1 + hydrogen atom ([H]) | 110.0 |

NCCOc1cccc(-c2ccccc2)c1

| bond | radicals formed | bond dissociation enthalpy (kcal/mol) |
| --- | --- | --- |
| C-N | amino radical ([NH2]) + [CH2]COc1cccc(-c2ccccc2)c1 | 87.2 |
| C-C | [CH2]N + [CH2]Oc1cccc(-c2ccccc2)c1 | 81.7 |
| C-O | [CH2]CN + [O]c1cccc(-c2ccccc2)c1 | 68.6 |
| C-O | NCC[O] + [c]1cccc(-c2ccccc2)c1 | 102.0 |
| C-C | NCCOc1c[c]ccc1 + phenyl radical ([c]1ccccc1) | 117.7 |
| N-H | [NH]CCOc1cccc(-c2ccccc2)c1 + hydrogen atom ([H]) | 100.9 |
| C-H | N[CH]COc1cccc(-c2ccccc2)c1 + hydrogen atom ([H]) | 91.9 |
| C-H | NC[CH]Oc1cccc(-c2ccccc2)c1 + hydrogen atom ([H]) | 96.7 |
| C-H | NCCOc1[c]ccc(-c2ccccc2)c1 + hydrogen atom ([H]) | 112.9 |
| C-H | NCCOc1c[c]cc(-c2ccccc2)c1 + hydrogen atom ([H]) | 112.4 |
| C-H | NCCOc1cc[c]c(-c2ccccc2)c1 + hydrogen atom ([H]) | 113.5 |
| C-H | NCCOc1cccc(-c2[c]cccc2)c1 + hydrogen atom ([H]) | 112.5 |
| C-H | NCCOc1cccc(-c2c[c]ccc2)c1 + hydrogen atom ([H]) | 112.5 |
| C-H | NCCOc1cccc(-c2cc[c]cc2)c1 + hydrogen atom ([H]) | 112.9 |
| C-H | NCCOc1[c]c(-c2ccccc2)ccc1 + hydrogen atom ([H]) | 112.4 |

NCCOc1cccc(Br)c1

| bond | radicals formed | bond dissociation enthalpy (kcal/mol) |
| --- | --- | --- |
| C-N | amino radical ([NH2]) + [CH2]COc1cccc(Br)c1 | 87.3 |
| C-C | [CH2]N + [CH2]Oc1cccc(Br)c1 | 82.1 |
| C-O | [CH2]CN + [O]c1cccc(Br)c1 | 69.5 |
| C-O | NCC[O] + Brc1c[c]ccc1 | 102.3 |
| C-Br | NCCOc1c[c]ccc1 + bromine atom ([Br]) | 82.0 |
| N-H | [NH]CCOc1cccc(Br)c1 + hydrogen atom ([H]) | 100.8 |
| C-H | N[CH]COc1cccc(Br)c1 + hydrogen atom ([H]) | 92.1 |
| C-H | NC[CH]Oc1cccc(Br)c1 + hydrogen atom ([H]) | 97.1 |
| C-H | NCCOc1[c]ccc(Br)c1 + hydrogen atom ([H]) | 113.4 |
| C-H | NCCOc1c[c]cc(Br)c1 + hydrogen atom ([H]) | 112.7 |
| C-H | NCCOc1cc[c]c(Br)c1 + hydrogen atom ([H]) | 115.0 |
| C-H | NCCOc1[c]c(Br)ccc1 + hydrogen atom ([H]) | 114.0 |